## Calculated conformers (isolated molecules, atoms numbered as in the SMILES, hydrogens last, machine-learned potential, ±0.4 kJ/mol)

### COC=C=CCNC(C)=O

conformer: shape, energy above the lowest (kJ/mol)
1: C1-O2-C3-C4 0°; C4-C5-C6-N7 122°; C5-C6-N7-C8 83°; C6-N7-C8-C9 -174°, 0.00
2: C1-O2-C3-C4 0°; C4-C5-C6-N7 119°; C5-C6-N7-C8 80°; C6-N7-C8-C9 -176°, 1.00
3: C1-O2-C3-C4 -1°; C4-C5-C6-N7 121°; C5-C6-N7-C8 80°; C6-N7-C8-C9 -174°, 1.01
4: C1-O2-C3-C4 0°; C4-C5-C6-N7 -124°; C5-C6-N7-C8 -87°; C6-N7-C8-C9 177°, 1.05
5: C1-O2-C3-C4 0°; C4-C5-C6-N7 -123°; C5-C6-N7-C8 -150°; C6-N7-C8-C9 10°, 13.60

### COC=C=CCS(C)(=O)=O

1: C1-O2-C3-C4 0°; C4-C5-C6-S7 -115°; C5-C6-S7-C8 64°, 0.00
2: C1-O2-C3-C4 0°; C4-C5-C6-S7 119°; C5-C6-S7-C8 -65°, 0.10
3: C1-O2-C3-C4 1°; C4-C5-C6-S7 103°; C5-C6-S7-C8 177°, 0.45

### COCC=C=CCCC#N

1: C1-O2-C3-C4 -171°; O2-C3-C4-C5 121°; C5-C6-C7-C8 12°; C6-C7-C8-C9 64°, 0.00
2: C1-O2-C3-C4 -73°; O2-C3-C4-C5 125°; C5-C6-C7-C8 105°; C6-C7-C8-C9 -63°, 0.69
3: C1-O2-C3-C4 -72°; O2-C3-C4-C5 120°; C5-C6-C7-C8 -4°; C6-C7-C8-C9 -65°, 0.76
4: C1-O2-C3-C4 -178°; O2-C3-C4-C5 -127°; C5-C6-C7-C8 100°; C6-C7-C8-C9 -62°, 4.96
5: C1-O2-C3-C4 70°; O2-C3-C4-C5 -122°; C5-C6-C7-C8 114°; C6-C7-C8-C9 178°, 6.54

### COCC=C=CCOC

1: C1-O2-C3-C4 71°; O2-C3-C4-C5 -118°; C5-C6-C7-O8 121°; C6-C7-O8-C9 -70°, 0.00
2: C1-O2-C3-C4 179°; O2-C3-C4-C5 126°; C5-C6-C7-O8 119°; C6-C7-O8-C9 -72°, 2.03
3: C1-O2-C3-C4 178°; O2-C3-C4-C5 126°; C5-C6-C7-O8 -120°; C6-C7-O8-C9 71°, 2.31
4: C1-O2-C3-C4 -70°; O2-C3-C4-C5 122°; C5-C6-C7-O8 126°; C6-C7-O8-C9 179°, 2.73

### COCC=C=CCS(C)(=O)=O

1: C1-O2-C3-C4 71°; O2-C3-C4-C5 -123°; C5-C6-C7-S8 -113°; C6-C7-S8-C9 65°, 0.00
2: C1-O2-C3-C4 -73°; O2-C3-C4-C5 122°; C5-C6-C7-S8 87°; C6-C7-S8-C9 59°, 0.40
3: C1-O2-C3-C4 175°; O2-C3-C4-C5 121°; C5-C6-C7-S8 113°; C6-C7-S8-C9 -66°, 0.72
4: C1-O2-C3-C4 178°; O2-C3-C4-C5 127°; C5-C6-C7-S8 -114°; C6-C7-S8-C9 66°, 1.06
5: C1-O2-C3-C4 -72°; O2-C3-C4-C5 116°; C5-C6-C7-S8 98°; C6-C7-S8-C9 178°, 1.49

### COCC=C=CC[SiH3]

1: C1-O2-C3-C4 -72°; O2-C3-C4-C5 116°; C5-C6-C7-Si8 99°, 0.00
2: C1-O2-C3-C4 71°; O2-C3-C4-C5 -122°; C5-C6-C7-Si8 107°, 0.86
3: C1-O2-C3-C4 71°; O2-C3-C4-C5 -121°; C5-C6-C7-Si8 101°, 1.15
4: C1-O2-C3-C4 -178°; O2-C3-C4-C5 -126°; C5-C6-C7-Si8 105°, 3.42
5: C1-O2-C3-C4 178°; O2-C3-C4-C5 125°; C5-C6-C7-Si8 106°, 3.92